Conformers, computed (gas phase, atoms numbered as in the SMILES, hydrogens last, ±0.4 kJ/mol)

N#CCC[C@H](Cl)c1ccc(N)cc1:

| conformer | shape | relative energy (kJ/mol) |
| --- | --- | --- |
| 1 | C2-C3-C4-C5 57°; C3-C4-C5-Cl6 -180°; C4-C5-C7-C8 65°; C9-C10-N11-H21 26° | 0.0 |
| 2 | C2-C3-C4-C5 -61°; C3-C4-C5-Cl6 -62°; C4-C5-C7-C8 -117°; C9-C10-N11-H21 -156° | 1.5 |
| 3 | C2-C3-C4-C5 -177°; C3-C4-C5-Cl6 -61°; C4-C5-C7-C8 -120°; C9-C10-N11-H21 -157° | 4.7 |
| 4 | C2-C3-C4-C5 178°; C3-C4-C5-Cl6 -177°; C4-C5-C7-C8 57°; C9-C10-N11-H21 26° | 4.9 |
| 5 | C2-C3-C4-C5 -77°; C3-C4-C5-Cl6 -174°; C4-C5-C7-C8 63°; C9-C10-N11-H21 -157° | 8.5 |

C=CCC(=S)c1ccc(C)cc1:

| conformer | shape | relative energy (kJ/mol) |
| --- | --- | --- |
| 1 | C1-C2-C3-C4 -129°; C2-C3-C4-S5 -90°; C3-C4-C6-C7 -13° | 0.0 |
| 2 | C1-C2-C3-C4 -128°; C2-C3-C4-S5 -89°; C3-C4-C6-C7 169° | 0.0 |
| 3 | C1-C2-C3-C4 117°; C2-C3-C4-S5 -111°; C3-C4-C6-C7 -164° | 0.7 |
| 4 | C1-C2-C3-C4 7°; C2-C3-C4-S5 -99°; C3-C4-C6-C7 -8° | 0.9 |

C#CCc1cccc(-c2ccc([N+](=O)[O-])cc2)c1:

| conformer | shape | relative energy (kJ/mol) |
| --- | --- | --- |
| 1 | C2-C3-C4-C5 -179°; C7-C8-C9-C10 142°; C11-C12-N13-O14 180° | 0.0 |
| 2 | C2-C3-C4-C5 -3°; C7-C8-C9-C10 -141°; C11-C12-N13-O14 -179° | 1.3 |
| 3 | C2-C3-C4-C5 -101°; C7-C8-C9-C10 142°; C11-C12-N13-O14 1° | 2.7 |
| 4 | C2-C3-C4-C5 -77°; C7-C8-C9-C10 -38°; C11-C12-N13-O14 180° | 3.0 |
| 5 | C2-C3-C4-C5 -75°; C7-C8-C9-C10 -142°; C11-C12-N13-O14 0° | 3.2 |

CSC(=S)Cc1ccccc1:

| conformer | shape | relative energy (kJ/mol) |
| --- | --- | --- |
| 1 | C1-S2-C3-S4 2°; S2-C3-C5-C6 93°; C3-C5-C6-C7 -95° | 0.0 |
| 2 | C1-S2-C3-S4 2°; S2-C3-C5-C6 90°; C3-C5-C6-C7 80° | 0.0 |

N#Cc1ccc(COC(=N)CO)cc1:

| conformer | shape | relative energy (kJ/mol) |
| --- | --- | --- |
| 1 | C5-C6-C7-O8 -73°; C6-C7-O8-C9 -82°; C7-O8-C9-N10 -1°; O8-C9-C11-O12 -175°; C9-C11-O12-H22 81° | 0.0 |
| 2 | C5-C6-C7-O8 102°; C6-C7-O8-C9 -85°; C7-O8-C9-N10 0°; O8-C9-C11-O12 -176°; C9-C11-O12-H22 81° | 0.1 |
| 3 | C5-C6-C7-O8 -77°; C6-C7-O8-C9 -84°; C7-O8-C9-N10 -2°; O8-C9-C11-O12 179°; C9-C11-O12-H22 -179°; hydrogen bond N10-H···O12 2.19 Å | 1.0 |
| 4 | C5-C6-C7-O8 93°; C6-C7-O8-C9 -178°; C7-O8-C9-N10 2°; O8-C9-C11-O12 -173°; C9-C11-O12-H22 79° | 3.1 |
| 5 | C5-C6-C7-O8 79°; C6-C7-O8-C9 -179°; C7-O8-C9-N10 0°; O8-C9-C11-O12 179°; C9-C11-O12-H22 177°; hydrogen bond N10-H···O12 2.21 Å | 3.7 |

N#CCc1cccc(OC(F)(F)F)c1:

| conformer | shape | relative energy (kJ/mol) |
| --- | --- | --- |
| 1 | C2-C3-C4-C5 65°; C7-C8-O9-C10 0°; C8-O9-C10-F11 -180° | 0.0 |
| 2 | C2-C3-C4-C5 -88°; C7-C8-O9-C10 1°; C8-O9-C10-F11 180° | 0.6 |
| 3 | C2-C3-C4-C5 -73°; C7-C8-O9-C10 -176°; C8-O9-C10-F11 -63° | 0.6 |
| 4 | C2-C3-C4-C5 98°; C7-C8-O9-C10 -176°; C8-O9-C10-F11 -63° | 0.7 |